## Effects of one substituent (calculated, gas phase, 298.15 K, machine-learned potential, ±0.6 kcal/mol)

### Bond dissociation enthalpy

substituent	molecule	product	bond dissociation enthalpy (kcal/mol)
cyano	CC(C)(C)CNS(=O)(=O)c1cccc(C#N)c1	CC(C)(C)C[N]S(=O)(=O)c1cccc(C#N)c1 + [H]	100.5
methoxy	COc1cccc(S(=O)(=O)NCC(C)(C)C)c1	COc1cccc(S(=O)(=O)[N]CC(C)(C)C)c1 + [H]	101.0
ethyl	CCc1cccc(S(=O)(=O)NCC(C)(C)C)c1	CCc1cccc(S(=O)(=O)[N]CC(C)(C)C)c1 + [H]	100.3
fluoro	CC(C)(C)CNS(=O)(=O)c1cccc(F)c1	CC(C)(C)C[N]S(=O)(=O)c1cccc(F)c1 + [H]	100.5
carbamoyl	CC(C)(C)CNS(=O)(=O)c1cccc(C(N)=O)c1	CC(C)(C)C[N]S(=O)(=O)c1cccc(C(N)=O)c1 + [H]	102.2
methyl	Cc1cccc(S(=O)(=O)NCC(C)(C)C)c1	Cc1cccc(S(=O)(=O)[N]CC(C)(C)C)c1 + [H]	100.2
chloro	CC(C)(C)CNS(=O)(=O)c1cccc(Cl)c1	CC(C)(C)C[N]S(=O)(=O)c1cccc(Cl)c1 + [H]	100.5
H	CC(C)(C)CNS(=O)(=O)c1ccccc1	CC(C)(C)C[N]S(=O)(=O)c1ccccc1 + [H]	100.2
aminomethyl	CC(C)(C)CNS(=O)(=O)c1cccc(CN)c1	CC(C)(C)C[N]S(=O)(=O)c1cccc(CN)c1 + [H]	101.9
nitro	CC(C)(C)CNS(=O)(=O)c1cccc([N+](=O)[O-])c1	CC(C)(C)C[N]S(=O)(=O)c1cccc([N+](=O)[O-])c1 + [H]	100.6
hydroxymethyl	CC(C)(C)CNS(=O)(=O)c1cccc(CO)c1	CC(C)(C)C[N]S(=O)(=O)c1cccc(CO)c1 + [H]	100.6
bromo	CC(C)(C)CNS(=O)(=O)c1cccc(Br)c1	CC(C)(C)C[N]S(=O)(=O)c1cccc(Br)c1 + [H]	100.6

substituent	molecule	product	bond dissociation enthalpy (kcal/mol)
trifluoromethyl	Cc1ccc2nc(C(F)(F)F)[nH]c2c1	Cc1c[c]c2nc(C(F)(F)F)[nH]c2c1 + [H]	114.7
ethynyl	C#Cc1nc2ccc(C)cc2[nH]1	C#Cc1nc2[c]cc(C)cc2[nH]1 + [H]	114.5
amino	Cc1ccc2nc(N)[nH]c2c1	Cc1c[c]c2nc(N)[nH]c2c1 + [H]	114.2
methylthio	CSc1nc2ccc(C)cc2[nH]1	CSc1nc2[c]cc(C)cc2[nH]1 + [H]	114.3
dimethylamino	Cc1ccc2nc(N(C)C)[nH]c2c1	Cc1c[c]c2nc(N(C)C)[nH]c2c1 + [H]	114.2
carbamoyl	Cc1ccc2nc(C(N)=O)[nH]c2c1	Cc1c[c]c2nc(C(N)=O)[nH]c2c1 + [H]	114.4
nitro	Cc1ccc2nc([N+](=O)[O-])[nH]c2c1	Cc1c[c]c2nc([N+](=O)[O-])[nH]c2c1 + [H]	115.1
vinyl	C=Cc1nc2ccc(C)cc2[nH]1	C=Cc1nc2[c]cc(C)cc2[nH]1 + [H]	114.4
tert-butyl	Cc1ccc2nc(C(C)(C)C)[nH]c2c1	Cc1c[c]c2nc(C(C)(C)C)[nH]c2c1 + [H]	114.1
hydroxymethyl	Cc1ccc2nc(CO)[nH]c2c1	Cc1c[c]c2nc(CO)[nH]c2c1 + [H]	114.3
acetamido	CC(=O)Nc1nc2ccc(C)cc2[nH]1	CC(=O)Nc1nc2[c]cc(C)cc2[nH]1 + [H]	114.2
H	Cc1ccc2nc[nH]c2c1	Cc1c[c]c2nc[nH]c2c1 + [H]	114.3

### Loss of hydrogen chloride

substituent	molecule	product	reaction enthalpy (kcal/mol)
2-hydroxyethyl	O=CC(Cl)CCCO	O=CC=CCCO + Cl	10.4
4-cyanophenyl	N#Cc1ccc(CC(Cl)C=O)cc1	N#Cc1ccc(C=CC=O)cc1 + Cl	7.9
propynyl	CC#CCC(Cl)C=O	CC#CC=CC=O + Cl	7.2
4-chlorophenyl	O=CC(Cl)Cc1ccc(Cl)cc1	O=CC=Cc1ccc(Cl)cc1 + Cl	7.1
phenoxy	O=CC(Cl)COc1ccccc1	O=CC=COc1ccccc1 + Cl	6.0
H	CC(Cl)C=O	C=CC=O + Cl	13.0
4-methoxyphenyl	COc1ccc(CC(Cl)C=O)cc1	COc1ccc(C=CC=O)cc1 + Cl	6.1
methoxycarbonyl	COC(=O)CC(Cl)C=O	COC(=O)C=CC=O + Cl	12.0